Vibrations of O=C[C@H]1C[C@H](C=O)C(=O)O1, C6H6O4, computed (gas phase, harmonic)

Frequencies (harmonic, cm-1): 46, 59, 100, 124, 176, 254, 319, 388, 473, 555, 589, 674, 702, 722, 801, 859, 922, 956, 990, 1042, 1077, 1104, 1125, 1179, 1214, 1246, 1296, 1328, 1363, 1368, 1404, 1412, 1506, 1782, 1787, 1850, 2966, 2990, 3046, 3082, 3097, 3156
Zero-point energy: 73.1 kcal/mol
Entropy at 298.15 K (vibrations below 60 cm^-1 counted as 60): 402.0 J/(mol K)
Rotational constants (GHz): 2.153, 1.030, 0.785